Computed bond lengths and angles (isolated molecules, atoms numbered as in the SMILES, hydrogens last)

**CCC(=O)[C@@H](O)OC**

bond: length (Å)
C1-C2: 1.517
C2-C3: 1.500
C3=O4: 1.211
C3-C5: 1.534
C5-O6: 1.383
C5-O7: 1.402
O7-C8: 1.419
C1-H9: 1.088
C1-H10: 1.088
C1-H11: 1.088
C2-H12: 1.094
C2-H13: 1.091
C5-H14: 1.097
O6-H15: 0.968
C8-H16: 1.094
C8-H17: 1.089
C8-H18: 1.085

angle: value (degrees)
C1-C2-C3: 113.1
C2-C3-O4: 123.9
C2-C3-C5: 117.6
O4-C3-C5: 118.5
C3-C5-O6: 110.3
C3-C5-O7: 104.7
O6-C5-O7: 113.5
C5-O7-C8: 112.1

**CCC(=O)[C@@H](O)OC(F)(F)F**

bond: length (Å)
C1-C2: 1.517
C2-C3: 1.499
C3=O4: 1.209
C3-C5: 1.538
C5-O6: 1.362
C5-O7: 1.445
O7-C8: 1.344
C8-F9: 1.319
C8-F10: 1.342
C8-F11: 1.329
C1-H12: 1.087
C1-H13: 1.088
C1-H14: 1.087
C2-H15: 1.094
C2-H16: 1.092
C5-H17: 1.090
O6-H18: 0.969

angle: value (degrees)
C1-C2-C3: 113.1
C2-C3-O4: 124.5
C2-C3-C5: 117.6
O4-C3-C5: 117.8
C3-C5-O6: 111.2
C3-C5-O7: 103.5
O6-C5-O7: 112.2
C5-O7-C8: 115.4
O7-C8-F9: 108.3
O7-C8-F10: 111.7
O7-C8-F11: 113.0
F9-C8-F10: 108.1
F9-C8-F11: 109.0
F10-C8-F11: 106.7

**CCC(=O)[C@@H](O)[Si](C)(C)C**

bond: length (Å)
C1-C2: 1.523
C2-C3: 1.509
C3=O4: 1.219
C3-C5: 1.493
C5-O6: 1.419
C5-Si7: 1.919
Si7-C8: 1.860
Si7-C9: 1.870
Si7-C10: 1.862
C1-H11: 1.087
C1-H12: 1.090
C1-H13: 1.088
C2-H14: 1.090
C2-H15: 1.093
C5-H16: 1.097
O6-H17: 0.969
C8-H18: 1.091
C8-H19: 1.089
C8-H20: 1.091
C9-H21: 1.092
C9-H22: 1.090
C9-H23: 1.091
C10-H24: 1.091
C10-H25: 1.090
C10-H26: 1.091

angle: value (degrees)
C1-C2-C3: 112.0
C2-C3-O4: 121.7
C2-C3-C5: 118.8
O4-C3-C5: 119.5
C3-C5-O6: 110.5
C3-C5-Si7: 112.8
O6-C5-Si7: 105.4
C5-Si7-C8: 105.6
C5-Si7-C9: 112.0
C5-Si7-C10: 107.0
C8-Si7-C9: 109.9
C8-Si7-C10: 111.6
C9-Si7-C10: 110.6